## Conformers (calculated, gas phase, atoms numbered as in the SMILES, hydrogens last, ±0.004 eV)

### O=C(O)N1C[C@H](Cl)[C@H](O[C@@H]2CNCN2)[C@@H](OC(F)(F)F)C1

conformer	shape	energy above the lowest (eV)
1	O1-C2-O3-H22 -1°; O1-C2-N4-C5 8°; C6-C8-O9-C10 132°; C8-O9-C10-C11 -179°; C8-C15-O16-C17 -113°	0.000
2	O1-C2-O3-H22 0°; O1-C2-N4-C5 -5°; C6-C8-O9-C10 61°; C8-O9-C10-C11 170°; C8-C15-O16-C17 -131°	0.151
3	O1-C2-O3-H22 0°; O1-C2-N4-C5 -7°; C6-C8-O9-C10 110°; C8-O9-C10-C11 -172°; C8-C15-O16-C17 -131°	0.160
4	O1-C2-O3-H22 0°; O1-C2-N4-C5 -6°; C6-C8-O9-C10 101°; C8-O9-C10-C11 66°; C8-C15-O16-C17 -135°	0.180
5	O1-C2-O3-H22 -2°; O1-C2-N4-C5 158°; C6-C8-O9-C10 151°; C8-O9-C10-C11 -175°; C8-C15-O16-C17 -100°	0.186

### O=C(O)N1C[C@H](S[C@H]2CCCc3nccnc32)Cc2ccccc21

conformer	shape	energy above the lowest (eV)
1	O1-C2-O3-H25 -37°; O1-C2-N4-C5 157°; C5-C6-S7-C8 70°; C6-S7-C8-C9 80°; hydrogen bond O3-H···N16 1.87 Å	0.000
2	O1-C2-O3-H25 0°; O1-C2-N4-C5 176°; C5-C6-S7-C8 173°; C6-S7-C8-C9 -179°	0.078
3	O1-C2-O3-H25 -1°; O1-C2-N4-C5 -172°; C5-C6-S7-C8 79°; C6-S7-C8-C9 85°	0.087
4	O1-C2-O3-H25 0°; O1-C2-N4-C5 -175°; C5-C6-S7-C8 -172°; C6-S7-C8-C9 170°	0.102
5	O1-C2-O3-H25 0°; O1-C2-N4-C5 -172°; C5-C6-S7-C8 -60°; C6-S7-C8-C9 109°	0.146

### O=C(O)N1C[C@H](S[C@@H]2CCCc3nccnc32)Cc2ccccc21

conformer	shape	energy above the lowest (eV)
1	O1-C2-O3-H25 -1°; O1-C2-N4-C5 12°; C5-C6-S7-C8 78°; C6-S7-C8-C9 -149°	0.000
2	O1-C2-O3-H25 0°; O1-C2-N4-C5 175°; C5-C6-S7-C8 60°; C6-S7-C8-C9 -178°	0.008
3	O1-C2-O3-H25 0°; O1-C2-N4-C5 -174°; C5-C6-S7-C8 143°; C6-S7-C8-C9 172°	0.073
4	O1-C2-O3-H25 0°; O1-C2-N4-C5 11°; C5-C6-S7-C8 -64°; C6-S7-C8-C9 -126°	0.078
5	O1-C2-O3-H25 0°; O1-C2-N4-C5 177°; C5-C6-S7-C8 157°; C6-S7-C8-C9 -84°	0.082

### O=C(O)N1CC[C@H](CNC(F)(F)F)CCC[C@H]1F

conformer	shape	energy above the lowest (eV)
1	O1-C2-O3-H19 -1°; O1-C2-N4-C5 6°; C6-C7-C8-N9 62°; C7-C8-N9-C10 -169°; C8-N9-C10-F11 -175°	0.000
2	O1-C2-O3-H19 -1°; O1-C2-N4-C5 6°; C6-C7-C8-N9 56°; C7-C8-N9-C10 78°; C8-N9-C10-F11 48°	0.010
3	O1-C2-O3-H19 1°; O1-C2-N4-C5 -178°; C6-C7-C8-N9 -65°; C7-C8-N9-C10 -164°; C8-N9-C10-F11 -174°	0.016
4	O1-C2-O3-H19 1°; O1-C2-N4-C5 -178°; C6-C7-C8-N9 56°; C7-C8-N9-C10 73°; C8-N9-C10-F11 44°	0.016
5	O1-C2-O3-H19 0°; O1-C2-N4-C5 5°; C6-C7-C8-N9 -51°; C7-C8-N9-C10 -76°; C8-N9-C10-F11 -47°	0.105

### O=C(O)N1CC[C@H]2[C@H](N[C@H]3CN3)CN[C@@H]21

conformer	shape	energy above the lowest (eV)
1	O1-C2-O3-H16 1°; O1-C2-N4-C5 17°; C7-C8-N9-C10 67°; C8-N9-C10-C11 -165°	0.000
2	O1-C2-O3-H16 1°; O1-C2-N4-C5 17°; C7-C8-N9-C10 178°; C8-N9-C10-C11 -143°	0.020
3	O1-C2-O3-H16 -1°; O1-C2-N4-C5 -160°; C7-C8-N9-C10 78°; C8-N9-C10-C11 -157°	0.036
4	O1-C2-O3-H16 -1°; O1-C2-N4-C5 -160°; C7-C8-N9-C10 174°; C8-N9-C10-C11 81°	0.074
5	O1-C2-O3-H16 2°; O1-C2-N4-C5 17°; C7-C8-N9-C10 68°; C8-N9-C10-C11 93°	0.081

### O=C(O)N1CC[C@H]2[C@H](N[C@@H]3CN3)CN[C@H]21

conformer	shape	energy above the lowest (eV)
1	O1-C2-O3-H16 1°; O1-C2-N4-C5 171°; C7-C8-N9-C10 67°; C8-N9-C10-C11 157°	0.000
2	O1-C2-O3-H16 1°; O1-C2-N4-C5 -179°; C7-C8-N9-C10 176°; C8-N9-C10-C11 164°	0.103
3	O1-C2-O3-H16 1°; O1-C2-N4-C5 2°; C7-C8-N9-C10 67°; C8-N9-C10-C11 160°	0.112
4	O1-C2-O3-H16 1°; O1-C2-N4-C5 -178°; C7-C8-N9-C10 179°; C8-N9-C10-C11 -85°	0.115
5	O1-C2-O3-H16 1°; O1-C2-N4-C5 1°; C7-C8-N9-C10 -53°; C8-N9-C10-C11 170°	0.177